Calculated positions (Å), relaxed molecules. Atoms in the order of the SMILES, hydrogens last

CC(=O)O[C@@H]1C[C@H]1[S@](C)=O:

atom,x (Å),y (Å),z (Å)
C1,2.229,2.140,1.161
C2,1.125,1.147,0.962
O3,0.029,1.202,1.456
O4,1.521,0.145,0.145
C5,0.555,-0.857,-0.083
C6,0.725,-1.636,-1.336
C7,-0.407,-0.648,-1.203
S8,-2.052,-1.336,-1.045
C9,-2.703,-0.071,0.044
O10,-1.889,-2.567,-0.230
H11,1.855,2.983,1.728
H12,2.612,2.468,0.197
H13,3.047,1.665,1.698
H14,0.206,-1.367,0.804
H15,0.467,-2.683,-1.278
H16,1.537,-1.363,-1.991
H17,-0.350,0.276,-1.764
H18,-2.727,0.877,-0.492
H19,-2.070,0.003,0.923
H20,-3.714,-0.378,0.304

C[S@@](=O)C/C(O)=C/Br:

atom,x (Å),y (Å),z (Å)
C1,1.673,0.231,-0.939
S2,0.656,-1.225,-1.168
O3,1.019,-2.180,-0.075
C4,-0.931,-0.508,-0.638
C5,-0.854,0.075,0.737
O6,-0.384,-0.720,1.716
C7,-1.252,1.331,0.965
Br8,-1.181,2.108,2.667
H9,2.694,-0.072,-1.160
H10,1.589,0.581,0.087
H11,1.351,0.999,-1.642
H12,-1.242,0.227,-1.377
H13,-1.611,-1.361,-0.666
H14,0.132,-1.445,1.306
H15,-1.658,1.954,0.187